# Tautomeric equilibria (calculated, isolated molecules, 298.15 K, ±1.5 kJ/mol)

tautomer A: tautomer B; ΔH (A to B) (kJ/mol); ΔG (A to B) (kJ/mol); B at equilibrium (%)
NC(=O)N(C(=O)O)c1ccccc1: N=C(O)N(C(=O)O)c1ccccc1; 72; 74; <1
NC(=O)N(C(=O)O)c1ccco1: N=C(O)N(C(=O)O)c1ccco1; 73; 75; <1
NCNC(=O)O: NCN=C(O)O; 81; 84; <1
O=C(O)CNC(=O)O: O=C(O)NC=C(O)O; 86; 91; <1
O=C(O)CNC(=O)O: OC(O)=CN=C(O)O; 162; 163; <1
O=C(O)CNC(=O)O: O=C(O)CN=C(O)O; 80; 85; <1
O=C(O)NC(=O)O: O=C(O)N=C(O)O; 51; 52; <1
O=C(O)NC1CC1: OC(O)=NC1CC1; 77; 78; <1
O=C(O)NCCO: OCCN=C(O)O; 76; 78; <1